## Table of single atoms of C, H and S, C16H2S4, calculated

Start (Å):
C (-2.96, -1.87, -0.03); C (-1.54, -1.99, 0.06); C (-0.14, -1.85, -0.07); C (1.25, -1.88, 0.01); C (2.64, -1.86, 0.12); C (2.90, -0.87, 0.02); C (2.98, 0.53, -0.06); C (2.94, 1.88, 0.08); C (1.46, 2.10, 0.12); C (0.16, 2.06, 0.03); C (-1.25, 2.01, 0.01); C (-2.66, 1.86, 0.07); C (-2.89, 0.87, 0.06); C (-2.84, -0.64, -0.10); S (-2.96, -1.93, -1.52); S (-2.91, -1.94, -3.05); H (-2.83, 2.04, -1.42); H (-2.89, 1.97, -3.01); C (3.00, -1.94, -1.45); C (2.91, -1.99, -3.00); S (2.91, 1.94, -1.40); S (2.90, 1.91, -2.97)

Relaxed: C16S4 and H2 (hydrogen)
Energy released: 4783 kJ/mol, ±2%